Acidities (calculated, gas phase, 298.15 K, ±0.02 eV)

CC(C)CCC(Cl)C(=O)O:

ion formed	atom	deprotonation enthalpy (eV)
CC(C)CCC(Cl)C(=O)[O-]	O	14.492
CC(C)CC[C-](Cl)C(=O)O	C	15.548

CC(Cl)CCC#N:

ion formed	atom	deprotonation enthalpy (eV)
CC(Cl)C[CH-]C#N	C	15.830